**Bonds broken and formed, computed (isolated molecules, 298.15 K, bond dissociation enthalpies in kcal/mol, machine-learned potential, ±0.4 kcal/mol)**

ON=CC[SiH3] + C → CO + N=CC[SiH3]: ΔH -15.0 kcal/mol
  broken: O-N in ON=CC[SiH3] 62.6, C-H in C 104.7
  formed: O-C in CO 91.8, N-H in N=CC[SiH3] 90.5